Calculated positions (Å), relaxed molecules. Atoms in the order of the SMILES, hydrogens last

COCCSCC(N)=O

atom x y z
C1 -1.192 -0.483 1.807
O2 -0.376 -0.899 0.735
C3 0.993 -0.732 1.003
C4 1.753 -1.060 -0.261
S5 1.620 0.157 -1.593
C6 -0.143 0.121 -1.985
C7 -1.073 1.010 -1.174
N8 -0.497 2.051 -0.528
O9 -2.271 0.810 -1.179
H10 -2.223 -0.609 1.490
H11 -1.016 0.571 2.042
H12 -1.001 -1.084 2.701
H13 1.200 0.298 1.319
H14 1.307 -1.405 1.812
H15 2.821 -1.112 -0.052
H16 1.433 -2.033 -0.635
H17 -0.523 -0.896 -1.919
H18 -0.220 0.444 -3.024
H19 -1.090 2.695 -0.040
H20 0.501 2.155 -0.520

Double bond: C7=O9

CC(=O)/C=C\OCc1ccc(N)cc1

atom x y z
C1 -3.532 -1.649 -0.431
C2 -2.678 -2.322 -1.473
O3 -2.942 -3.446 -1.868
C4 -1.505 -1.625 -2.025
C5 -1.039 -0.406 -1.715
O6 -1.618 0.433 -0.835
C7 -0.844 1.608 -0.539
C8 0.420 1.286 0.197
C9 1.668 1.566 -0.351
C10 2.838 1.243 0.325
C11 2.782 0.620 1.570
N12 3.947 0.340 2.281
C13 1.530 0.336 2.126
C14 0.369 0.666 1.447
H15 -4.327 -2.328 -0.140
H16 -3.949 -0.724 -0.828
H17 -2.930 -1.373 0.433
H18 -0.955 -2.182 -2.769
H19 -0.140 -0.031 -2.193
H20 -1.514 2.220 0.060
H21 -0.623 2.138 -1.468
H22 1.731 2.043 -1.321
H23 3.800 1.471 -0.117
H24 3.862 -0.411 2.945
H25 4.770 0.239 1.712
H26 1.473 -0.142 3.096
H27 -0.591 0.430 1.886

Double bonds: C2=O3, C4=C5
Aromatic bonds: C8:C9, C8:C14, C9:C10, C10:C11, C11:C13, C13:C14

C4=C5 Z: C2 and O6 on the same side